# Geometry, computed (isolated molecules, Å, at the energy minimum)

## C#CCC(=O)/N=C\CC(=O)O, C7H7NO3

Rotational constants (GHz): 2.113, 0.673, 0.590

18
C7H7NO3
H 1.535 1.106 -2.478
C -0.534 0.774 -2.355
N 1.282 -0.488 -0.371
H 0.685 0.761 2.102
H -1.109 -0.040 0.732
C -0.316 -0.808 2.585
C 0.694 1.375 -1.839
H -1.370 -1.777 1.022
O 0.964 1.594 0.533
C 0.962 0.863 -0.440
H 0.607 2.458 -1.794
H -2.459 -0.171 -3.087
H 0.941 -2.317 0.391
O 0.448 0.241 2.895
C -0.656 -0.961 1.098
O -0.701 -1.583 3.413
C -1.559 0.266 -2.733
C 0.585 -1.293 0.325

## C#CCC(=O)/N=C/CC(C)=O, C8H9NO2

Rotational constants (GHz): 1.856, 0.635, 0.510

20
C8H9NO2
H -2.143 2.079 -2.041
C -1.212 1.016 0.467
C 0.438 -2.110 1.538
H 2.914 -0.409 -1.738
C -0.596 1.917 -0.590
N -0.504 -1.213 1.013
H -1.020 3.457 -2.004
O 0.601 1.965 -0.763
C 1.209 -2.875 0.470
H 1.905 -3.538 0.978
H -1.566 1.667 1.274
C 2.443 -1.137 -1.125
H 0.498 -3.480 -0.095
C -0.236 0.028 1.012
O 0.569 -2.316 2.718
C 1.904 -1.959 -0.428
H -2.267 3.253 -0.742
C -1.563 2.740 -1.397
H -2.083 0.498 0.067
H 0.710 0.416 1.388

## C#CCC(=O)/N=C\CC(C)=O, C8H9NO2

Rotational constants (GHz): 1.851, 0.679, 0.596

20
C8H9NO2
C -0.654 -0.283 1.535
H 1.595 1.927 0.653
H -0.155 0.553 -0.797
C -2.915 -1.293 -0.932
O -0.315 0.802 1.943
C 2.002 0.719 -1.055
H -2.167 -1.648 2.169
H 0.573 -0.539 -2.006
O 2.981 0.256 -1.593
H -2.702 0.034 1.995
C 0.855 -1.169 -0.002
C -2.101 -0.754 1.548
H 1.587 -1.937 -0.236
C -2.564 -1.060 0.197
C 0.698 -0.081 -1.026
H -3.246 -1.504 -1.918
H 2.985 2.471 -0.343
C 1.987 2.047 -0.358
H 1.306 2.718 -0.884
N 0.253 -1.257 1.112